Conformers (computed, gas phase, atoms numbered as in the SMILES, hydrogens last, machine-learned potential, ±0.4 kJ/mol)

N#CCNC(=O)[C@@H](N)F:

conformer: shape | energy above the lowest (kJ/mol)
1: C2-C3-N4-C5 -118°; C3-N4-C5-O6 0°; N4-C5-C7-N8 -101°; C5-C7-N8-H14 -174° | 0.00
2: C2-C3-N4-C5 106°; C3-N4-C5-O6 4°; N4-C5-C7-N8 32°; C5-C7-N8-H14 -171° | 2.25
3: C2-C3-N4-C5 -168°; C3-N4-C5-O6 0°; N4-C5-C7-N8 30°; C5-C7-N8-H14 68° | 4.23

CC(=O)Cc1ccc(P(C)C)o1:

1: C1-C2-C4-C5 -39°; C2-C4-C5-C6 118°; C7-C8-P9-C10 130° | 0.00
2: C1-C2-C4-C5 44°; C2-C4-C5-C6 92°; C7-C8-P9-C10 130° | 0.77
3: C1-C2-C4-C5 58°; C2-C4-C5-C6 94°; C7-C8-P9-C10 108° | 6.61
4: C1-C2-C4-C5 -58°; C2-C4-C5-C6 -89°; C7-C8-P9-C10 47° | 10.52

CC(=O)OC[C@@H](O)CF:

1: C1-C2-O4-C5 -176°; C2-O4-C5-C6 -76°; O4-C5-C6-O7 89°; C5-C6-O7-H16 -35°; C5-C6-C8-F9 65°; hydrogen bond O7-H···O3 1.88 Å | 0.00
2: C1-C2-O4-C5 175°; C2-O4-C5-C6 -96°; O4-C5-C6-O7 -64°; C5-C6-O7-H16 69°; C5-C6-C8-F9 -72° | 4.77
3: C1-C2-O4-C5 -180°; C2-O4-C5-C6 179°; O4-C5-C6-O7 175°; C5-C6-O7-H16 74°; C5-C6-C8-F9 -63° | 5.27
4: C1-C2-O4-C5 -178°; C2-O4-C5-C6 -85°; O4-C5-C6-O7 -179°; C5-C6-O7-H16 176°; C5-C6-C8-F9 -178° | 6.24
5: C1-C2-O4-C5 -179°; C2-O4-C5-C6 79°; O4-C5-C6-O7 60°; C5-C6-O7-H16 69°; C5-C6-C8-F9 -63° | 6.85